**Calculated bond dissociation enthalpy by substituent (gas phase, 298.15 K, ±2 kJ/mol)**

substituent: molecule | product | bond dissociation enthalpy (kJ/mol)
- H: CSCNC(C)=O | C[S] + [CH2]NC(C)=O | 283
- tert-butyl: CC(=O)NCSCC(C)(C)C | [CH2]NC(C)=O + CC(C)(C)C[S] | 285
- methyl: CCSCNC(C)=O | CC[S] + [CH2]NC(C)=O | 287
- cyclopropyl: CC(=O)NCSCC1CC1 | [CH2]NC(C)=O + [S]CC1CC1 | 289
- benzyl: CC(=O)NCSCCc1ccccc1 | [CH2]NC(C)=O + [S]CCc1ccccc1 | 290
- acetoxy: CC(=O)NCSCOC(C)=O | [CH2]NC(C)=O + CC(=O)OC[S] | 291
- carbamoyl: CC(=O)NCSCC(N)=O | [CH2]NC(C)=O + NC(=O)C[S] | 292
- chloro: CC(=O)NCSCCl | [CH2]NC(C)=O + [S]CCl | 293
- vinyl: C=CCSCNC(C)=O | C=CC[S] + [CH2]NC(C)=O | 293
- methoxycarbonyl: COC(=O)CSCNC(C)=O | COC(=O)C[S] + [CH2]NC(C)=O | 294
- hydroxy: CC(=O)NCSCO | [CH2]NC(C)=O + OC[S] | 300
- acetamido: CC(=O)NCSCNC(C)=O | [CH2]NC(C)=O + CC(=O)NC[S] | 306